# Reaction energies (computed, isolated molecules, 298.15 K, from a machine-learned potential, ±0.7 kcal/mol)

| reaction | type | ΔH (kcal/mol) |
| --- | --- | --- |
| CSCOC(=O)C(N)C(=O)O + CN = CNC(=O)C(N)C(=O)OCSC + O | condensation of the acid with methylamine | -9.6 |
| CSCOC(=O)C(N)C(=O)O + C = CC(N)C(=O)O + CSCOC=O | exchange of groups with methane | 7.8 |
| CSCOC(=O)C(N)C(=O)O + O = CSCO + NC(C(=O)O)C(=O)O | hydrolysis of the C(=O)-O bond | 0.3 |
| CSCOC(=O)C(N)C(=O)O + C = CSCOC(=O)C(C)N + O=CO | exchange of groups with methane | 6.5 |
| CSCOC(=O)C(N)C(F)(F)F + O = CSCO + NC(C(=O)O)C(F)(F)F | hydrolysis of the C(=O)-O bond | 3.2 |
| CSCOC(=O)C(N)C(F)(F)F + C = CC(N)C(F)(F)F + CSCOC=O | exchange of groups with methane | 4.6 |
| CSCOC(=O)C(N)C(F)(F)F + ClCl = CSC(Cl)OC(=O)C(N)C(F)(F)F + Cl | chlorination of a saturated carbon | -26.4 |
| CSCOC(=O)C(N)C(F)(F)F + ClCl = NC(C(=O)OCSCCl)C(F)(F)F + Cl | chlorination of a saturated carbon | -26.1 |
| CSCOC(=O)C(N)C(N)=O + C = CSCOC(=O)C(C)N + NC=O | exchange of groups with methane | 8.8 |
| CSCOC(=O)C(N)C(N)=O + C = CSCOC(C)=O + NCC(N)=O | exchange of groups with methane | 4.0 |
| CSCOC(=O)C(N)C(N)=O + ClCl = CSC(Cl)OC(=O)C(N)C(N)=O + Cl | chlorination of a saturated carbon | -25.7 |
| CSCOC(=O)C(N)C(N)=O + OO = CS(=O)COC(=O)C(N)C(N)=O + O | oxidation of the sulfur atom with hydrogen peroxide | -49.3 |
| CSCOC(=O)C(N)C1CC1 + C = CC(N)C1CC1 + CSCOC=O | exchange of groups with methane | 9.2 |
| CSCOC(=O)C(N)C1CC1 + ClCl = CSCOC(=O)C(N)(Cl)C1CC1 + Cl | chlorination of a saturated carbon | -32.1 |
| CSCOC(=O)C(N)C1CC1 + [H][H] = CCCC(N)C(=O)OCSC | opening of the three-membered ring with hydrogen | -36.6 |
| CSCOC(=O)C(N)C1CC1 + [H][H] = CSCOC(=O)C(N)C(C)C | opening of the three-membered ring with hydrogen | -37.4 |
| CSCOC(=O)C(N)CO + O = CSCO + NC(CO)C(=O)O | hydrolysis of the C(=O)-O bond | 2.6 |
| CSCOC(=O)C(N)CO + C = CCO + CSCOC(=O)CN | exchange of groups with methane | 7.8 |
| CSCOC(=O)C(N)CO + C = CO + CSCOC(=O)C(C)N | exchange of groups with methane | 7.9 |
| CSCOC(=O)C(N)CO = CSCOC(=O)C(N)C=O + [H][H] | loss of hydrogen from the alcohol | 21.9 |
| CSCOC(=O)C(N)F + OO = CS(=O)COC(=O)C(N)F + O | oxidation of the sulfur atom with hydrogen peroxide | -48.3 |
| CSCOC(=O)C(N)F + ClCl = CSCOC(=O)C(N)(F)Cl + Cl | chlorination of a saturated carbon | -27.8 |
| CSCOC(=O)C(N)F + ClCl = CSC(Cl)OC(=O)C(N)F + Cl | chlorination of a saturated carbon | -26.9 |
| CSCOC(=O)C(N)F + O = CSCO + NC(F)C(=O)O | hydrolysis of the C(=O)-O bond | 2.4 |
| CSCOC(=O)C(N)N + OO = CS(=O)COC(=O)C(N)N + O | oxidation of the sulfur atom with hydrogen peroxide | -50.0 |
| CSCOC(=O)C(N)N + ClCl = CSC(Cl)OC(=O)C(N)N + Cl | chlorination of a saturated carbon | -27.0 |
| CSCOC(=O)C(N)N + C = CC(N)N + CSCOC=O | exchange of groups with methane | 8.6 |
| CSCOC(=O)C(N)N + O = CSCO + NC(N)C(=O)O | hydrolysis of the C(=O)-O bond | 1.2 |
| CSCOC(=O)C(N)N(C)C + OO = CN(C)C(N)C(=O)OCS(C)=O + O | oxidation of the sulfur atom with hydrogen peroxide | -48.9 |
| CSCOC(=O)C(N)N(C)C + ClCl = CN(C)C(N)C(=O)OCSCCl + Cl | chlorination of a saturated carbon | -27.6 |
| CSCOC(=O)C(N)N(C)C + ClCl = CSC(Cl)OC(=O)C(N)N(C)C + Cl | chlorination of a saturated carbon | -27.3 |
| CSCOC(=O)C(N)N(C)C + C = CN(C)CN + CSCOC(C)=O | exchange of groups with methane | 2.5 |